# Isomers (calculated, isolated molecules, 298.15 K)

## C9H14S (±0.2 kcal/mol)

isomer,ΔH relative to the lowest isomer listed (kcal/mol)
C1C[C@@H]2CS[C@H]3CC[C@@]23C1,0.0
C1C[C@@H]2CS[C@@H]3CC[C@]23C1,7.2
C1C[C@@H]2CS[C@@H]3CC[C@@]23C1,21.8
C1C[C@@H]2CS[C@H]3CC[C@]23C1,60.0

## C14H21ClO (±0.7 kcal/mol)

isomer,ΔH relative to the lowest isomer listed (kcal/mol)
COc1ccc(CC[C@@H](Cl)C(C)(C)C)cc1,0.0
COc1ccc([C@@H](Cl)CCC(C)(C)C)cc1,1.2

## C3H7BO4 (±0.4 kcal/mol)

isomer,ΔH relative to the lowest isomer listed (kcal/mol)
CC(=O)COB(O)O,0.0
C[C@@H](B(O)O)C(=O)O,3.5
O=C(O)CCB(O)O,5.6
O=COCCB(O)O,20.2
OB(O)OC[C@@H]1CO1,28.4